Calculated proton affinities (isolated molecules, 298.15 K, machine-learned potential, ±0.02 eV)

COc1nc(F)co1

| ion formed | atom | proton affinity (eV) |
| --- | --- | --- |
| COc1[nH+]c(F)co1 | N | 8.971 |
| C[OH+]c1nc(F)co1 | O | 7.065 |

CC(=S)CC#N

| ion formed | atom | proton affinity (eV) |
| --- | --- | --- |
| CC(=S)CC#[NH+] | N | 8.198 |
| CC(=[SH+])CC#N | S | 8.142 |

NCc1nnns1

| ion formed | atom | proton affinity (eV) |
| --- | --- | --- |
| NCc1[nH+]nns1 | N | 8.989 |
| NCc1n[nH+]ns1 | N | 8.958 |
| NCc1nn[nH+]s1 | N | 8.700 |

COCCSCCOC

| ion formed | atom | proton affinity (eV) |
| --- | --- | --- |
| COCCSCC[OH+]C | O | 9.460 |
| COCC[SH+]CCOC | S | 9.237 |

N#CCC=CCCl

| ion formed | atom | proton affinity (eV) |
| --- | --- | --- |
| [NH+]#CCC=CCCl | N | 8.171 |

O=CCCCC=O

| ion formed | atom | proton affinity (eV) |
| --- | --- | --- |
| O=CCCCC=[OH+] | O | 8.922 |

NNc1ocnc1F

| ion formed | atom | proton affinity (eV) |
| --- | --- | --- |
| NNc1oc[nH+]c1F | N | 8.944 |
| [NH3+]Nc1ocnc1F | N | 8.731 |
| N[NH2+]c1ocnc1F | N | 8.485 |

C=CCSSCCC#N

| ion formed | atom | proton affinity (eV) |
| --- | --- | --- |
| C=CC[SH+]SCCC#N | S | 8.406 |
| C=CCSSCCC#[NH+] | N | 8.396 |
| C=CCS[SH+]CCC#N | S | 8.239 |